# Reaction thermochemistry, calculated (isolated molecules, 298.15 K, ±0.4 to 1 kcal/mol)

reaction,type,ΔH (kcal/mol),Gibbs energy of reaction (kcal/mol)
CC(C)c1nc(O)cs1 + O[N+](=O)[O-] -> CC(C)c1nc(O)c([N+](=O)[O-])s1 + O,nitration of the aromatic ring with nitric acid,-29.5,-27.5
CC(=O)OCC(C)N(C)C + ClCl -> CC(=O)OCC(C)(Cl)N(C)C + Cl,chlorination of a saturated carbon,-36.9,-36.3
CSc1cccc(OCc2ccccc2)c1 + ClCl -> CSc1cccc(OCc2ccccc2)c1Cl + Cl,chlorination of the aromatic ring,-25.8,-25.2
O=CC=CCCl + O -> O=CCC(O)CCl,addition of water to the C=C bond,-11.3,0.6
Cc1c(C(=O)CF)cnc(C(N)=O)c1C(F)(F)F + C -> Cc1c(C(=O)CF)cnc(C(N)=O)c1C + FC(F)F,exchange of groups with methane,-4.2,-6.9
C=CC1CC=CC(=O)C1 + O -> C=CC1CCC(O)C(=O)C1,addition of water to the C=C bond,-9.2,2.5
CC(C)(C)c1cocc1O + ClCl -> CC(C)(CCl)c1cocc1O + Cl,chlorination of a saturated carbon,-28.9,-28.3
C=C(C)C1C=CCCC1CN + Br -> CC(C)(Br)C1C=CCCC1CN,addition of hydrogen bromide to the C=C bond,-17.1,-5.3
Oc1ccc(S)cc1 + O[N+](=O)[O-] -> O=[N+]([O-])c1cc(S)ccc1O + O,nitration of the aromatic ring with nitric acid,-32.9,-31.0
CN(C)C=N + [H][H] -> CN(C)CN,hydrogenation of the C=N bond,-12.8,-3.6
N#CCNC(=O)OCCN + O -> N#CCNC(=O)O + NCCO,hydrolysis of the C(=O)-O bond,2.4,0.5
CC(=O)OCOC(=O)c1cccc(C)c1 + C -> CC(=O)OCOC=O + Cc1cccc(C)c1,exchange of groups with methane,11.0,7.3